# Computed bond dissociation enthalpy by substituent (isolated molecules, 298.15 K, from a machine-learned potential, ±0.02 eV)

substituent	molecule	product	bond dissociation enthalpy (eV)
isopropyl	C#Cc1ccccc1C(C)C	C#Cc1ccc[c]c1C(C)C + [H]	4.858
ethyl	C#Cc1ccccc1CC	C#Cc1ccc[c]c1CC + [H]	4.885
benzyl	C#Cc1ccccc1Cc1ccccc1	C#Cc1ccc[c]c1Cc1ccccc1 + [H]	4.894
H	ethynylbenzene, C#Cc1ccccc1	C#Cc1c[c]ccc1 + [H]	4.894
amino	C#Cc1ccccc1N	C#Cc1ccc[c]c1N + [H]	4.918
acetamido	C#Cc1ccccc1NC(C)=O	C#Cc1ccc[c]c1NC(C)=O + [H]	4.919
carboxy	C#Cc1ccccc1C(=O)O	C#Cc1ccc[c]c1C(=O)O + [H]	4.926
methoxycarbonyl	C#Cc1ccccc1C(=O)OC	C#Cc1ccc[c]c1C(=O)OC + [H]	4.927
chloro	C#Cc1ccccc1Cl	C#Cc1ccc[c]c1Cl + [H]	4.965
cyano	C#Cc1ccccc1C#N	C#Cc1ccc[c]c1C#N + [H]	4.972
carbamoyl	C#Cc1ccccc1C(N)=O	C#Cc1ccc[c]c1C(N)=O + [H]	4.990
methylsulfonyl	C#Cc1ccccc1S(C)(=O)=O	C#Cc1ccc[c]c1S(C)(=O)=O + [H]	4.997